## Geometry and vibrations, calculated (gas phase, Å, at the energy minimum)

### C=C[C@@H](O)/C=C/SC, C6H10OS

Frequencies (harmonic, cm-1): 36, 67, 103, 126, 149, 194, 273, 296, 309, 363, 372, 440, 639, 700, 742, 809, 856, 904, 949, 969, 981, 998, 1004, 1021, 1127, 1156, 1212, 1277, 1306, 1312, 1334, 1360, 1407, 1461, 1477, 1492, 1672, 1687, 2991, 3049, 3140, 3143, 3150, 3163, 3168, 3178, 3238, 3840
Zero-point energy: 4.007 eV
Entropy at 298.15 K (vibrations below 60 cm^-1 counted as 60): 417.7 J/(mol K)
Rotational constants (GHz): 4.500, 0.673, 0.609

18
C6H10OS
C -0.793 -1.739 1.382
C -0.416 0.422 0.252
C -1.350 -2.057 2.550
H 0.441 2.980 -3.789
H 1.391 3.020 -2.291
C 0.154 -0.588 1.201
H 1.702 -1.752 1.254
H -1.140 -1.482 3.442
H -2.034 -2.888 2.642
H 1.399 1.566 -3.322
H 1.025 0.214 -1.263
O 1.401 -1.040 0.687
S -0.662 1.760 -2.097
H -1.005 -2.312 0.486
H 0.303 -0.106 2.174
H -1.326 0.912 0.579
C 0.796 2.390 -2.947
C 0.112 0.699 -0.942

### C(#C[C@@H]1NCN[C@@H]2CC[C@@H]12)c1cc[nH]c1/N=C\c1cc[nH]c1, C17H19N5

Frequencies (harmonic, cm-1): 16, 31, 41, 55, 78, 97, 109, 138, 188, 191, 209, 218, 251, 263, 301, 335, 354, 370, 446, 457, 473, 488, 494, 522, 533, 540, 552, 594, 630, 635, 640, 649, 663, 684, 691, 718, 734, 776, 806, 815, 832, 851, 854, 860, 881, 900, 903, 911, 938, 960, 969, 981, 999, 1025, 1048, 1060, 1082, 1087, 1098, 1100, 1109, 1137, 1165, 1168, 1176, 1180, 1195, 1214, 1227, 1234, 1241, 1262, 1267, 1277, 1297, 1321, 1326, 1328, 1358, 1368, 1392, 1404, 1411, 1426, 1457, 1459, 1475, 1476, 1488, 1503, 1506, 1512, 1519, 1530, 1582, 1596, 1674, 2292, 2951, 2977, 3006, 3060, 3064, 3071, 3101, 3102, 3128, 3139, 3243, 3257, 3275, 3280, 3295, 3482, 3522, 3679, 3681
Zero-point energy: 9.298 eV
Entropy at 298.15 K (vibrations below 60 cm^-1 counted as 60): 580.0 J/(mol K)
Rotational constants (GHz): 0.499, 0.200, 0.175

41
C17H19N5
H 2.076 2.960 -0.930
H 1.228 2.302 2.549
C -0.041 2.537 -1.315
H -4.140 -3.901 2.957
H -0.370 2.859 -0.331
H 0.622 -1.984 -2.497
C 2.355 0.586 1.805
N -2.297 0.153 2.793
H 1.519 3.853 -2.372
C 1.254 1.271 2.242
H 1.406 -0.350 -4.168
C -1.174 0.768 2.682
H -1.199 1.792 3.051
C -1.747 -1.250 -0.039
C -3.589 -3.115 2.473
C -2.543 -1.126 2.329
N -3.282 -1.952 3.130
N 0.947 -1.070 -2.204
N 1.958 -0.702 1.540
H -0.780 0.021 -2.873
C -2.404 -1.769 1.100
C 0.631 -0.851 1.782
C 0.442 1.082 -1.461
C 1.396 2.948 -1.782
N 2.529 0.712 -2.809
H -0.785 2.808 -2.063
C 0.143 0.367 2.228
H 2.659 -1.304 -3.356
H 0.866 1.725 -3.443
C -3.068 -3.031 1.211
C 1.418 1.592 -2.505
H 3.375 0.895 1.670
C -0.221 -0.190 -1.949
H -3.562 -1.697 4.058
H -3.143 -3.772 0.435
C 1.895 -0.543 -3.205
C -1.103 -0.796 -0.958
H 1.002 0.829 -0.557
H 0.136 -1.787 1.608
H 3.054 0.545 -1.956
H 2.536 -1.413 1.133